## Bond strengths (calculated, isolated molecules, 298.15 K, some bonds left out, machine-learned potential, ±0.5 kcal/mol)

### NC(=O)C(O)C=CC(F)(F)F

bond: radicals formed | bond dissociation enthalpy (kcal/mol)
C-N: amino radical, [NH2] + O=[C]C(O)C=CC(F)(F)F | 102.0
C-C: N[C]=O + O[CH]C=CC(F)(F)F | 69.0
C-C: NC(=O)[CH]O + [CH]=CC(F)(F)F | 88.4
C-C: [CH]=CC(O)C(N)=O + F[C](F)F | 108.8
C-F: NC(=O)C(O)C=C[C](F)F + fluorine atom, [F] | 115.9
N-H: [NH]C(=O)C(O)C=CC(F)(F)F + hydrogen atom, [H] | 113.6
O-H: NC(=O)C([O])C=CC(F)(F)F + hydrogen atom, [H] | 106.2
C-H: NC(=O)C(O)[C]=CC(F)(F)F + hydrogen atom, [H] | 110.7
C-H: NC(=O)C(O)C=[C]C(F)(F)F + hydrogen atom, [H] | 113.9

### O=[N+]([O-])c1nc(F)cs1

C-F: O=[N+]([O-])c1n[c]cs1 + fluorine atom, [F] | 127.0
C-H: O=[N+]([O-])c1nc(F)[c]s1 + hydrogen atom, [H] | 120.6
C-N: O=[N+][O-] + Fc1cs[c]n1 | 65.5

### OC(O)Cc1ccc(Cl)cc1

C-O: hydroxyl radical, [OH] + O[CH]Cc1ccc(Cl)cc1 | 100.5
C-C: O[CH]O + [CH2]c1ccc(Cl)cc1 | 79.8
C-C: [CH2]C(O)O + Clc1cc[c]cc1 | 105.6
C-Cl: OC(O)Cc1cc[c]cc1 + chlorine atom, [Cl] | 97.1
O-H: [O]C(O)Cc1ccc(Cl)cc1 + hydrogen atom, [H] | 106.7
C-H: O[C](O)Cc1ccc(Cl)cc1 + hydrogen atom, [H] | 95.8
C-H: OC(O)[CH]c1ccc(Cl)cc1 + hydrogen atom, [H] | 92.9
C-H: OC(O)Cc1[c]cc(Cl)cc1 + hydrogen atom, [H] | 112.8
C-H: OC(O)Cc1c[c]c(Cl)cc1 + hydrogen atom, [H] | 114.3

### S=C=NCc1ccc(Cl)cc1

C-N: [N]=C=S + [CH2]c1ccc(Cl)cc1 | 60.2
C-C: [CH2]N=C=S + Clc1cc[c]cc1 | 93.1
C-Cl: S=C=NCc1cc[c]cc1 + chlorine atom, [Cl] | 96.8
C-H: S=C=N[CH]c1ccc(Cl)cc1 + hydrogen atom, [H] | 78.8
C-H: S=C=NCc1[c]cc(Cl)cc1 + hydrogen atom, [H] | 113.1
C-H: S=C=NCc1c[c]c(Cl)cc1 + hydrogen atom, [H] | 114.7

### CC#CC(=O)CC(=O)CF

C-C: methyl radical, [CH3] + [C]#CC(=O)CC(=O)CF | 127.2
C-C: [C]#CC + O=[C]CC(=O)CF | 116.5
C-C: CC#C[C]=O + [CH2]C(=O)CF | 75.1
C-C: [CH2]C(=O)C#CC + O=[C]CF | 78.2
C-C: CC#CC(=O)C[C]=O + [CH2]F | 84.5
C-F: [CH2]C(=O)CC(=O)C#CC + fluorine atom, [F] | 104.6
C-H: [CH2]C#CC(=O)CC(=O)CF + hydrogen atom, [H] | 90.5
C-H: CC#CC(=O)[CH]C(=O)CF + hydrogen atom, [H] | 92.5
C-H: CC#CC(=O)CC(=O)[CH]F + hydrogen atom, [H] | 91.4

### Sc1cccc(CCCl)c1

C-S: sulfanyl radical, [SH] + ClCCc1c[c]ccc1 | 87.7
C-C: Sc1c[c]ccc1 + [CH2]CCl | 102.6
C-C: [CH2]c1cccc(S)c1 + [CH2]Cl | 76.8
C-Cl: [CH2]Cc1cccc(S)c1 + chlorine atom, [Cl] | 85.3
S-H: [S]c1cccc(CCCl)c1 + hydrogen atom, [H] | 80.7
C-H: Sc1[c]ccc(CCCl)c1 + hydrogen atom, [H] | 113.2
C-H: Sc1c[c]cc(CCCl)c1 + hydrogen atom, [H] | 112.7
C-H: Sc1cc[c]c(CCCl)c1 + hydrogen atom, [H] | 113.5
C-H: Sc1cccc([CH]CCl)c1 + hydrogen atom, [H] | 88.4
C-H: Sc1cccc(C[CH]Cl)c1 + hydrogen atom, [H] | 98.0
C-H: Sc1[c]c(CCCl)ccc1 + hydrogen atom, [H] | 112.8